Conformers (computed, isolated molecules, atoms numbered as in the SMILES, hydrogens last, machine-learned potential, ±0.1 kcal/mol)

CP(C)CO/C=C/C(F)F

conformer  shape                                                                  energy above the lowest (kcal/mol)
1          C1-P2-C4-O5 51°; P2-C4-O5-C6 180°; C4-O5-C6-C7 0°; C6-C7-C8-F9 122°    0.00
2          C1-P2-C4-O5 -51°; P2-C4-O5-C6 180°; C4-O5-C6-C7 1°; C6-C7-C8-F9 123°   1.03
3          C1-P2-C4-O5 174°; P2-C4-O5-C6 179°; C4-O5-C6-C7 0°; C6-C7-C8-F9 120°   1.29
4          C1-P2-C4-O5 53°; P2-C4-O5-C6 100°; C4-O5-C6-C7 -3°; C6-C7-C8-F9 121°   1.71
5          C1-P2-C4-O5 173°; P2-C4-O5-C6 -180°; C4-O5-C6-C7 -1°; C6-C7-C8-F9 -6°  2.38

CP(C)CO/C=C\C(F)F

conformer  shape                                                                    energy above the lowest (kcal/mol)
1          C1-P2-C4-O5 51°; P2-C4-O5-C6 -180°; C4-O5-C6-C7 -178°; C6-C7-C8-F9 122°  0.00
2          C1-P2-C4-O5 -48°; P2-C4-O5-C6 -98°; C4-O5-C6-C7 169°; C6-C7-C8-F9 123°   0.11
3          C1-P2-C4-O5 171°; P2-C4-O5-C6 72°; C4-O5-C6-C7 -174°; C6-C7-C8-F9 120°   0.81
4          C1-P2-C4-O5 173°; P2-C4-O5-C6 72°; C4-O5-C6-C7 -178°; C6-C7-C8-F9 118°   0.82

CN1[C@@H](C#C[C@@H]2CCNS2)C[C@@H]2N[C@@H](O)[C@@H]3OC[C@@H](C#N)[C@@]231

conformer  shape                  energy above the lowest (kcal/mol)
1          N13-C14-O15-H38 39°    0.00
2          N13-C14-O15-H38 -81°   1.23
3          N13-C14-O15-H38 -166°  2.69

CN1[C@@H](C#C[C@@H]2CCNS2)C[C@@H]2N[C@H](O)[C@@H]3OC[C@@H](C#N)[C@@]231

conformer  shape                                                  energy above the lowest (kcal/mol)
1          N13-C14-O15-H38 -63°; hydrogen bond O15-H···N2 1.94 Å  0.00
2          N13-C14-O15-H38 -62°; hydrogen bond O15-H···N2 1.94 Å  0.09
3          N13-C14-O15-H38 -55°; hydrogen bond O15-H···N2 2.05 Å  0.25
4          N13-C14-O15-H38 -55°; hydrogen bond O15-H···N2 2.05 Å  0.34

CN1[C@@H](C#C[C@@H]2CCNS2)C[C@H]2N[C@H](O)[C@@H]3OC[C@H](C#N)[C@@]231

conformer  shape                  energy above the lowest (kcal/mol)
1          N13-C14-O15-H38 -88°   0.00
2          N13-C14-O15-H38 -88°   0.31
3          N13-C14-O15-H38 -169°  0.32
4          N13-C14-O15-H38 -88°   0.47
5          N13-C14-O15-H38 91°    2.45

Cc1cc(Cc2ccccc2)no1

conformer  shape                               energy above the lowest (kcal/mol)
1          C3-C4-C5-C6 -59°; C4-C5-C6-C7 -58°  0.00
2          C3-C4-C5-C6 57°; C4-C5-C6-C7 62°    0.02
3          C3-C4-C5-C6 63°; C4-C5-C6-C7 72°    0.10